Computed positions (Å), relaxed positions (Å), forces (eV/Å, ±0.009) and work on the way back, half of force times distance (eV), distorted molecules. Atoms in the order of the SMILES, hydrogens last

N#CC[C@@H](N)CO:

N1: at (-0.506, 3.083, 1.406); relaxed (-0.516, 3.011, 1.379); force (-1.005, -9.583, -1.294); work (0.367)
C2: at (-0.650, 1.813, 1.212); relaxed (-0.648, 1.877, 1.192); force (1.680, 14.130, 2.184); work (0.432)
C3: at (-0.810, 0.545, 0.801); relaxed (-0.761, 0.450, 0.900); force (4.770, -4.957, 0.661); work (0.385)
C4: at (-0.092, 0.085, -0.557); relaxed (-0.143, 0.111, -0.457); force (-1.348, 4.918, 3.179); work (0.257)
N5: at (1.257, 0.586, -0.490); relaxed (1.271, 0.477, -0.445); force (-0.576, -11.238, -8.588); work (0.415)
C6: at (-0.180, -1.313, -0.554); relaxed (-0.221, -1.390, -0.702); force (-2.361, -5.352, -7.481); work (0.808)
O7: at (0.480, -2.145, 0.244); relaxed (0.502, -2.104, 0.275); force (3.701, 0.978, 3.610); work (0.117)
H8: at (-1.754, 0.258, 0.917); relaxed (-1.814, 0.170, 0.910); force (-4.220, -1.170, -0.447); work (0.180)
H9: at (-0.333, -0.165, 1.599); relaxed (-0.253, -0.114, 1.682); force (-0.381, 1.244, -0.984); work (-0.024)
H10: at (-0.758, 0.611, -1.247); relaxed (-0.715, 0.624, -1.238); force (0.366, -0.683, -0.875); work (-0.001)
H11: at (1.345, 1.291, -0.022); relaxed (1.398, 1.428, -0.121); force (1.584, 10.164, 5.854); work (0.448)
H12: at (1.704, 0.518, -1.459); relaxed (1.652, 0.434, -1.381); force (-0.668, 0.729, 2.371); work (0.079)
H13: at (0.253, -1.658, -1.685); relaxed (0.161, -1.603, -1.707); force (-1.194, 1.110, 1.857); work (0.065)
H14: at (-1.252, -1.732, -0.629); relaxed (-1.254, -1.732, -0.656); force (1.303, 1.121, 0.253); work (-0.005)
H15: at (1.342, -1.637, 0.456); relaxed (1.341, -1.639, 0.367); force (-1.652, -1.411, -0.299); work (0.016)

Sum of the work: 3.540 eV. Energy above the relaxed shape: 3.739 eV

CC(C)(C)/C=C(\[SiH3])C1CC1:

C1: at (-2.272, 0.345, -1.583); relaxed (-2.272, 0.345, -1.583); force (0.013, -0.007, 0.024); work (0.000)
C2: at (-1.574, -0.203, -0.336); relaxed (-1.574, -0.203, -0.336); force (-0.021, 0.073, -0.017); work (0.000)
C3: at (-2.004, 0.645, 0.861); relaxed (-2.004, 0.645, 0.861); force (-0.035, -0.009, 0.010); work (0.000)
C4: at (-2.006, -1.659, -0.131); relaxed (-2.006, -1.659, -0.131); force (0.005, 0.033, -0.028); work (0.000)
C5: at (-0.078, -0.141, -0.578); relaxed (-0.078, -0.141, -0.578); force (-0.110, -0.062, 0.075); work (0.000)
C6: at (0.940, -0.243, 0.291); relaxed (0.940, -0.243, 0.291); force (-0.585, -0.695, -0.493); work (0.000)
Si7: at (0.881, -0.526, 2.139); relaxed (0.881, -0.526, 2.139); force (-0.005, -0.014, 0.032); work (0.000)
C8: at (2.352, -0.117, -0.198); relaxed (2.352, -0.117, -0.198); force (-2.937, -2.862, -0.216); work (0.000)
C9: at (2.725, 0.772, -1.346); relaxed (2.725, 0.772, -1.346); force (-2.050, -0.159, -3.844); work (0.000)
C10: at (2.800, 1.181, -0.029); relaxed (3.112, 1.161, 0.057); force (11.246, -0.266, 3.419); work (1.904)
H11: at (-2.012, -0.243, -2.464); relaxed (-2.012, -0.243, -2.464); force (0.001, -0.004, -0.007); work (0.000)
H12: at (-3.355, 0.313, -1.459); relaxed (-3.355, 0.313, -1.459); force (-0.015, -0.002, -0.005); work (0.000)
H13: at (-1.981, 1.380, -1.768); relaxed (-1.981, 1.380, -1.768); force (-0.002, 0.009, -0.001); work (0.000)
H14: at (-1.660, 1.673, 0.752); relaxed (-1.660, 1.673, 0.752); force (0.007, 0.014, 0.000); work (0.000)
H15: at (-3.093, 0.655, 0.932); relaxed (-3.093, 0.655, 0.932); force (0.008, -0.002, 0.007); work (0.000)
H16: at (-1.625, 0.255, 1.804); relaxed (-1.625, 0.255, 1.804); force (-0.002, 0.003, -0.002); work (0.000)
H17: at (-1.553, -2.080, 0.764); relaxed (-1.553, -2.080, 0.764); force (0.010, -0.012, 0.012); work (0.000)
H18: at (-3.091, -1.717, -0.027); relaxed (-3.091, -1.717, -0.027); force (-0.002, 0.000, 0.005); work (0.000)
H19: at (-1.712, -2.272, -0.983); relaxed (-1.712, -2.272, -0.983); force (-0.002, 0.000, 0.004); work (0.000)
H20: at (0.195, -0.008, -1.624); relaxed (0.195, -0.008, -1.624); force (0.004, -0.046, 0.005); work (0.000)
H21: at (0.795, 0.753, 2.875); relaxed (0.795, 0.753, 2.875); force (0.004, 0.003, -0.001); work (0.000)
H22: at (-0.234, -1.387, 2.577); relaxed (-0.234, -1.387, 2.577); force (0.002, 0.005, -0.015); work (0.000)
H23: at (2.147, -1.187, 2.513); relaxed (2.147, -1.187, 2.513); force (0.008, 0.004, -0.003); work (0.000)
H24: at (2.947, -1.017, -0.091); relaxed (2.947, -1.017, -0.091); force (0.287, 0.400, 0.385); work (0.000)
H25: at (3.506, 0.436, -2.011); relaxed (3.506, 0.436, -2.011); force (0.321, 0.402, 0.359); work (0.000)
H26: at (1.941, 1.345, -1.817); relaxed (1.941, 1.345, -1.817); force (-0.364, -0.592, -0.769); work (0.000)
H27: at (2.559, 1.973, 0.507); relaxed (2.559, 1.973, 0.507); force (-2.260, 3.276, 1.822); work (0.000)
H28: at (4.150, 1.094, 0.344); relaxed (4.150, 1.094, 0.344); force (-3.526, 0.509, -0.754); work (0.000)

Sum of the work: 1.904 eV. Energy above the relaxed shape: 2.346 eV